**Computed isomers of C10H6F3N (isolated molecules, 298.15 K, machine-learned potential, ±0.2 kcal/mol)**

{"isomer": "N#Cc1cccc(/C=C/C(F)(F)F)c1", "delta_h_relative_to_the_lowest_isomer_listed_kcal_per_mol": 0.0}
{"isomer": "N#Cc1cccc(/C=C\\C(F)(F)F)c1", "delta_h_relative_to_the_lowest_isomer_listed_kcal_per_mol": 3.7}